**Computed reaction enthalpies from bond strengths (gas phase, 298.15 K, bond dissociation enthalpies in kJ/mol, from a machine-learned potential, ±2 kJ/mol)**

O=C(CCCO)Oc1ccccc1 + water, O -> OCO + CCC(=O)Oc1ccccc1
Broken: C-C in O=C(CCCO)Oc1ccccc1 367.5, O-H in water, O 496.4
Formed: C-O in OCO 412.8, C-H in CCC(=O)Oc1ccccc1 426.3
ΔH = 863.9 - 839.1 = 24.8 kJ/mol